Computed geometry (gas phase, Å, at the energy minimum)

C=C[C@H]1C[C@H](OC[C@H]2N[C@@](C)([N+](=O)[O-])[C@H](Cl)[C@@H]2[N+](=O)[O-])[C@H]2O[C@H]2C1, C14H20ClN3O6

44
C=C[C@H]1C[C@H](OC[C@H]2N[C@@](C)([N+](=O)[O-])[C@H](Cl)[C@@H]2[N+](=O)[O-])[C@H]2O[C@H]2C1
C 0.059 3.814 -1.890
C -0.377 2.794 -2.628
C -0.244 1.357 -2.231
C -1.609 0.673 -2.141
C -1.481 -0.725 -1.567
O -1.052 -0.609 -0.208
C -1.462 -1.671 0.625
C -0.694 -1.556 1.925
N 0.754 -1.776 1.762
C 1.502 -0.625 2.130
C 2.928 -0.919 2.536
N 1.653 0.340 0.894
O 2.040 -0.189 -0.133
O 1.414 1.530 1.025
C 0.606 0.081 3.151
Cl 0.721 -0.730 4.730
C -0.762 -0.150 2.523
N -1.890 0.072 3.474
O -2.780 -0.762 3.512
O -1.853 1.105 4.119
C -0.464 -1.549 -2.313
O -0.563 -1.507 -3.734
C 0.578 -0.890 -3.103
C 0.668 0.610 -3.210
H -0.051 4.837 -2.220
H 0.541 3.641 -0.936
H -0.852 2.988 -3.586
H 0.216 1.323 -1.242
H -2.278 1.248 -1.500
H -2.064 0.606 -3.132
H -2.455 -1.228 -1.590
H -1.247 -2.643 0.168
H -2.536 -1.620 0.825
H -1.097 -2.279 2.634
H 1.028 -2.143 0.862
H 2.921 -1.580 3.397
H 3.455 0.001 2.786
H 3.438 -1.409 1.710
H 0.851 1.125 3.295
H -0.911 0.592 1.739
H -0.264 -2.537 -1.908
H 1.495 -1.442 -3.273
H 0.419 0.887 -4.239
H 1.700 0.916 -3.037

Rotational constants (GHz): 0.371, 0.153, 0.149

C=C[C@H]1C[C@H](OC[C@@H]2N[C@@](C)([N+](=O)[O-])[C@@H](Cl)[C@@H]2[N+](=O)[O-])[C@H]2O[C@H]2C1, C14H20ClN3O6

44
C=C[C@H]1C[C@H](OC[C@@H]2N[C@@](C)([N+](=O)[O-])[C@@H](Cl)[C@@H]2[N+](=O)[O-])[C@H]2O[C@H]2C1
C -1.653 1.950 4.105
C -1.048 1.886 2.919
C -0.227 0.748 2.389
C 1.155 1.240 1.950
C 1.877 0.177 1.144
O 1.159 0.014 -0.081
C 1.905 -0.566 -1.125
C 0.947 -0.834 -2.269
N 0.460 0.437 -2.814
C -0.941 0.471 -3.008
C -1.537 1.856 -2.966
N -1.326 -0.184 -4.380
O -0.701 -1.192 -4.686
O -2.192 0.335 -5.054
C -1.428 -0.468 -1.899
Cl -3.063 -1.084 -2.151
C -0.366 -1.548 -1.862
N -0.297 -2.244 -0.536
O -1.109 -1.964 0.325
O 0.572 -3.099 -0.440
C 1.920 -1.142 1.874
O 2.318 -1.065 3.242
C 0.955 -1.423 2.937
C -0.095 -0.424 3.356
H -1.601 1.145 4.824
H -2.227 2.821 4.384
H -1.146 2.731 2.244
H -0.728 0.379 1.488
H 1.063 2.133 1.330
H 1.753 1.496 2.826
H 2.897 0.507 0.915
H 2.379 -1.500 -0.814
H 2.685 0.122 -1.472
H 1.455 -1.432 -3.026
H 1.012 0.829 -3.560
H -1.266 2.302 -2.011
H -1.138 2.469 -3.771
H -2.617 1.817 -3.065
H -1.421 0.088 -0.966
H -0.591 -2.341 -2.569
H 2.344 -1.980 1.332
H 0.738 -2.465 3.142
H 0.178 -0.062 4.350
H -1.054 -0.936 3.448

Rotational constants (GHz): 0.396, 0.151, 0.139

C=C[C@H]1C[C@@H](OCc2cnccc2C(C)=O)[C@H](N)N1, C14H19N3O2

38
C=C[C@H]1C[C@@H](OCc2cnccc2C(C)=O)[C@H](N)N1
C -2.385 4.566 1.545
C -1.760 3.749 0.698
C -0.592 2.893 1.071
C -0.826 1.403 0.765
C 0.484 0.928 0.167
O 0.262 -0.223 -0.615
C 1.442 -0.955 -0.926
C 1.046 -2.387 -1.121
C 1.434 -3.096 -2.251
N 1.121 -4.374 -2.490
C 0.363 -4.987 -1.582
C -0.109 -4.366 -0.430
C 0.248 -3.047 -0.183
C -0.186 -2.355 1.079
C -1.665 -2.278 1.333
O 0.635 -1.895 1.842
C 0.953 2.147 -0.622
N 2.349 2.079 -0.989
N 0.629 3.229 0.307
H -2.069 4.640 2.578
H -3.225 5.171 1.236
H -2.087 3.686 -0.336
H -0.391 3.034 2.135
H -1.602 1.289 0.004
H -1.124 0.838 1.644
H 1.217 0.705 0.951
H 2.150 -0.872 -0.098
H 1.922 -0.559 -1.821
H 2.033 -2.604 -3.008
H 0.114 -6.020 -1.786
H -0.726 -4.919 0.265
H -1.851 -1.810 2.294
H -2.113 -3.271 1.305
H -2.121 -1.694 0.532
H 0.375 2.180 -1.554
H 2.583 2.815 -1.641
H 2.911 2.233 -0.159
H 0.560 4.131 -0.144

Rotational constants (GHz): 0.762, 0.199, 0.172